Computed acidities of O=C(C=CCO)CF (gas phase, 298.15 K, from a machine-learned potential, ±1.9 kJ/mol):

ion formed        atom  deprotonation enthalpy (kJ/mol)
O=C(C=CCO)[CH-]F  C     1455.1
O=C(C=CC[O-])CF   O     1511.7